Bond lengths and angles, calculated (gas phase, atoms numbered as in the SMILES, hydrogens last):

CC[C@@H]1CCC=C1C(C)C

| bond | length (Å) |
| --- | --- |
| C1-C2 | 1.522 |
| C2-C3 | 1.525 |
| C3-C4 | 1.539 |
| C4-C5 | 1.536 |
| C5-C6 | 1.504 |
| C6=C7 | 1.338 |
| C7-C8 | 1.501 |
| C8-C9 | 1.531 |
| C8-C10 | 1.522 |
| C7-C3 | 1.519 |

| angle | value (degrees) |
| --- | --- |
| C1-C2-C3 | 112.6 |
| C2-C3-C4 | 113.3 |
| C2-C3-C7 | 114.6 |
| C4-C3-C7 | 102.6 |
| C3-C4-C5 | 105.5 |
| C4-C5-C6 | 102.5 |
| C5-C6-C7 | 112.2 |
| C6-C7-C8 | 127.3 |
| C6-C7-C3 | 110.8 |
| C8-C7-C3 | 121.7 |
| C7-C8-C9 | 110.4 |
| C7-C8-C10 | 112.9 |
| C9-C8-C10 | 110.3 |

NC(=O)CC(=O)/C=C/CF

| bond | length (Å) |
| --- | --- |
| N1-C2 | 1.356 |
| C2=O3 | 1.216 |
| C2-C4 | 1.522 |
| C4-C5 | 1.519 |
| C5=O6 | 1.218 |
| C5-C7 | 1.473 |
| C7=C8 | 1.337 |
| C8-C9 | 1.487 |
| C9-F10 | 1.379 |

| angle | value (degrees) |
| --- | --- |
| N1-C2-O3 | 123.6 |
| N1-C2-C4 | 113.9 |
| O3-C2-C4 | 122.5 |
| C2-C4-C5 | 109.5 |
| C4-C5-O6 | 119.8 |
| C4-C5-C7 | 119.3 |
| O6-C5-C7 | 120.8 |
| C5-C7-C8 | 122.9 |
| C7-C8-C9 | 123.9 |
| C8-C9-F10 | 111.6 |

NC(=O)CC(=O)/C=C\CF

| bond | length (Å) |
| --- | --- |
| N1-C2 | 1.351 |
| C2=O3 | 1.216 |
| C2-C4 | 1.524 |
| C4-C5 | 1.513 |
| C5=O6 | 1.223 |
| C5-C7 | 1.474 |
| C7=C8 | 1.340 |
| C8-C9 | 1.492 |
| C9-F10 | 1.388 |

| angle | value (degrees) |
| --- | --- |
| N1-C2-O3 | 123.8 |
| N1-C2-C4 | 116.4 |
| O3-C2-C4 | 119.7 |
| C2-C4-C5 | 118.9 |
| C4-C5-O6 | 122.8 |
| C4-C5-C7 | 116.3 |
| O6-C5-C7 | 120.9 |
| C5-C7-C8 | 122.4 |
| C7-C8-C9 | 126.6 |
| C8-C9-F10 | 108.3 |

CC(=O)/C=C/[C@@H]1C[C@@H]1NC(C)=O

| bond | length (Å) |
| --- | --- |
| C1-C2 | 1.506 |
| C2=O3 | 1.216 |
| C2-C4 | 1.483 |
| C4=C5 | 1.337 |
| C5-C6 | 1.462 |
| C6-C7 | 1.517 |
| C7-C8 | 1.489 |
| C8-N9 | 1.424 |
| N9-C10 | 1.366 |
| C10-C11 | 1.507 |
| C10=O12 | 1.216 |
| C8-C6 | 1.515 |

| angle | value (degrees) |
| --- | --- |
| C1-C2-O3 | 121.7 |
| C1-C2-C4 | 116.1 |
| O3-C2-C4 | 122.2 |
| C2-C4-C5 | 120.7 |
| C4-C5-C6 | 124.8 |
| C5-C6-C7 | 118.6 |
| C5-C6-C8 | 119.3 |
| C7-C6-C8 | 58.8 |
| C6-C7-C8 | 60.5 |
| C7-C8-N9 | 118.2 |
| C7-C8-C6 | 60.6 |
| N9-C8-C6 | 119.1 |
| C8-N9-C10 | 120.7 |
| N9-C10-C11 | 115.4 |

CC(=O)/C=C\[C@@H]1C[C@@H]1NC(C)=O

| bond | length (Å) |
| --- | --- |
| C1-C2 | 1.508 |
| C2=O3 | 1.218 |
| C2-C4 | 1.481 |
| C4=C5 | 1.343 |
| C5-C6 | 1.463 |
| C6-C7 | 1.519 |
| C7-C8 | 1.489 |
| C8-N9 | 1.427 |
| N9-C10 | 1.367 |
| C10-C11 | 1.509 |
| C10=O12 | 1.215 |
| C8-C6 | 1.514 |

| angle | value (degrees) |
| --- | --- |
| C1-C2-O3 | 121.2 |
| C1-C2-C4 | 115.3 |
| O3-C2-C4 | 123.6 |
| C2-C4-C5 | 126.0 |
| C4-C5-C6 | 127.1 |
| C5-C6-C7 | 118.5 |
| C5-C6-C8 | 119.3 |
| C7-C6-C8 | 58.8 |
| C6-C7-C8 | 60.4 |
| C7-C8-N9 | 117.2 |
| C7-C8-C6 | 60.7 |
| N9-C8-C6 | 119.8 |
| C8-N9-C10 | 121.1 |
| N9-C10-C11 | 115.3 |